## Bond lengths and angles of C1CCSC[C@H](N[C@H]2C[C@H]3CCCO[C@@H]3C2)CC1 (calculated, isolated molecules, atoms numbered as in the SMILES, hydrogens last)

| bond | length (Å) |
| --- | --- |
| C1-C2 | 1.532 |
| C2-C3 | 1.524 |
| C3-S4 | 1.815 |
| S4-C5 | 1.807 |
| C5-C6 | 1.527 |
| C6-N7 | 1.463 |
| N7-C8 | 1.456 |
| C8-C9 | 1.545 |
| C9-C10 | 1.519 |
| C10-C11 | 1.516 |
| C11-C12 | 1.531 |
| C12-C13 | 1.524 |
| C13-O14 | 1.423 |
| O14-C15 | 1.409 |
| C15-C16 | 1.516 |
| C6-C17 | 1.528 |
| C17-C18 | 1.532 |
| C18-C1 | 1.537 |
| C16-C8 | 1.562 |
| C15-C10 | 1.521 |

| angle | value (degrees) |
| --- | --- |
| C2-C1-C18 | 116.8 |
| C1-C2-C3 | 116.9 |
| C2-C3-S4 | 117.5 |
| C3-S4-C5 | 102.0 |
| S4-C5-C6 | 113.6 |
| C5-C6-N7 | 106.5 |
| C5-C6-C17 | 114.3 |
| N7-C6-C17 | 111.1 |
| C6-N7-C8 | 116.0 |
| N7-C8-C9 | 110.1 |
| N7-C8-C16 | 116.6 |
| C9-C8-C16 | 105.4 |
| C8-C9-C10 | 103.8 |
| C9-C10-C11 | 120.6 |